Reaction energies (calculated, isolated molecules, 298.15 K, ±0.5 to 1.1 kcal/mol):

| reaction | type | heat of reaction (kcal/mol) |
| --- | --- | --- |
| C#COCC1CCC1 + ClCl (chlorine) ⇌ C#COCC1CC(Cl)C1 + Cl (hydrogen chloride) | chlorination of a saturated carbon | -31.7 |
| C#COCC1CCC1 + [H][H] (hydrogen) ⇌ C#COCC(C)CC | opening of the four-membered ring with hydrogen | -35.2 |
| C#COCc1cn[nH]n1 + O[N+](=O)[O-] (nitric acid) ⇌ C#COCc1n[nH]nc1[N+](=O)[O-] + O (water) | nitration of the aromatic ring with nitric acid | -21.9 |
| C#COCc1cn[nH]n1 + ClCl (chlorine) ⇌ C#COCc1n[nH]nc1Cl + Cl (hydrogen chloride) | chlorination of the aromatic ring | -25.9 |
| C#CON=CC1CCCCC1C(=O)Oc1cccnc1 + [H][H] (hydrogen) ⇌ C#CONCC1CCCCC1C(=O)Oc1cccnc1 | hydrogenation of the C=N bond | -15.1 |
| C#CON=CC1CCCCC1C(=O)Oc1cccnc1 + ClCl (chlorine) ⇌ C#CON=CC1CCCCC1C(=O)Oc1cncc(Cl)c1 + Cl (hydrogen chloride) | chlorination of the aromatic ring | -25.9 |
| C#CON=Cn1ncc(C(C)(C)NC)c1S(N)(=O)=O + [H][H] (hydrogen) ⇌ C=CON=Cn1ncc(C(C)(C)NC)c1S(N)(=O)=O | hydrogenation of the C#C bond to C=C | -55.1 |
| C#CON=Cn1ncc(C(C)(C)NC)c1S(N)(=O)=O + C (methane) ⇌ C#CON=Cn1ncc(C(C)NC)c1S(N)(=O)=O + CC (ethane) | exchange of groups with methane | 2.6 |
| C#CONC1CCCC1 + ClCl (chlorine) ⇌ C#CONC1(Cl)CCCC1 + Cl (hydrogen chloride) | chlorination of a saturated carbon | -33.3 |
| C#CONC1CCCC1 + ClCl (chlorine) ⇌ C#CONC1CCC(Cl)C1 + Cl (hydrogen chloride) | chlorination of a saturated carbon | -31.7 |
| C#COc1c(C)c([N+](=O)[O-])c(O)c(C)c1C(O)C=C + [H][H] (hydrogen) ⇌ C#COc1c(C)c([N+](=O)[O-])c(O)c(C)c1C(O)CC | hydrogenation of the C=C bond | -31.0 |
| C#COc1c(C)c([N+](=O)[O-])c(O)c(C)c1C(O)C=C + O (water) ⇌ C#COc1c(C)c([N+](=O)[O-])c(O)c(C)c1C(O)CCO | addition of water to the C=C bond | -9.4 |